Enthalpies of isomers (computed, isolated molecules, 298.15 K):

C9H12O2 (±2 kJ/mol)

isomer                     ΔH relative to the lowest isomer listed (kJ/mol)
C=C[C@@H](C#CC)O/C=C/CO    299
CO/C=C/C=C\C=C\[C@@H]1CO1  264
C#C[C@@H](O)CC(=O)CCC=C    208
c1coc(CCC[C@@H]2CO2)c1     139
OCCC/C=C/c1ccco1           82
C/C(=C\CCO)c1ccco1         71
C=C/C=C/C(=O)CCC(C)=O      50
OCOCCc1ccccc1              0

C6H11NO4S (±0.9 kJ/mol)

isomer                    ΔH relative to the lowest isomer listed (kJ/mol)
COC(=O)C/C=N\CS(C)(=O)=O  9
COC(=O)C/C=N/CS(C)(=O)=O  0

C6H6O3 (±1.7 kJ/mol)

isomer                     ΔH relative to the lowest isomer listed (kJ/mol)
O=C(O)CC#C[C@@H]1CO1       195
CC#CC(=O)C(=O)OC           143
C=C(C)C(=O)C(=O)C=O        99
C#C[C@@H]1C[C@@H](O)OC1=O  87
O=Cc1ccc(CO)o1             54
COC(=O)/C=C\C=C=O          50
CC(=O)c1coc(O)c1           17
COC(=O)c1ccoc1             0

C9H12O3 (±2 kJ/mol)

isomer                    ΔH relative to the lowest isomer listed (kJ/mol)
C#CCC[C@@H](CC=O)C(=O)OC  73
C#CC[C@@H](CC=O)CC(=O)OC  70
COC[C@@H](CC=O)c1ccco1    45
COC[C@@H](C=O)Cc1ccco1    43
CC#CC[C@@H](CC=O)OC(C)=O  39
CC#C[C@@H](CC=O)CCC(=O)O  14
CC#CC[C@@H](CC=O)CC(=O)O  10
O=CC[C@@H](CCO)c1ccco1    0

C10H19NO (±0.9 kJ/mol)

isomer                  ΔH relative to the lowest isomer listed (kJ/mol)
CC(C)(C)CC(=O)/C=C\CCN  8
CC(C)(C)CC(=O)/C=C/CCN  0

C6H7NO2 (±0.8 kJ/mol)

isomer                     ΔH relative to the lowest isomer listed (kJ/mol)
N#C[C@@H]1C[C@H](C=O)CO1   6
N#C[C@@H]1C[C@@H](C=O)CO1  0